# Computed conformers (gas phase, atoms numbered as in the SMILES, hydrogens last, machine-learned potential, ±0.1 kcal/mol)

## CCC[C@H](F)C1CC1

{"conformer": "1", "shape": "C1-C2-C3-C4 -178°; C2-C3-C4-F5 -60°; C3-C4-C6-C7 -90°", "relative_energy_kcal_per_mol": 0.00}
{"conformer": "2", "shape": "C1-C2-C3-C4 178°; C2-C3-C4-F5 -172°; C3-C4-C6-C7 -95°", "relative_energy_kcal_per_mol": 0.34}
{"conformer": "3", "shape": "C1-C2-C3-C4 -61°; C2-C3-C4-F5 -56°; C3-C4-C6-C7 -90°", "relative_energy_kcal_per_mol": 0.37}
{"conformer": "4", "shape": "C1-C2-C3-C4 -175°; C2-C3-C4-F5 64°; C3-C4-C6-C7 -87°", "relative_energy_kcal_per_mol": 0.62}
{"conformer": "5", "shape": "C1-C2-C3-C4 66°; C2-C3-C4-F5 -174°; C3-C4-C6-C7 -97°", "relative_energy_kcal_per_mol": 0.84}

## CCC[C@H](F)CO

{"conformer": "1", "shape": "C1-C2-C3-C4 -178°; C2-C3-C4-F5 -61°; C3-C4-C6-O7 -180°; C4-C6-O7-H18 -56°", "relative_energy_kcal_per_mol": 0.00}
{"conformer": "2", "shape": "C1-C2-C3-C4 -63°; C2-C3-C4-F5 -58°; C3-C4-C6-O7 -180°; C4-C6-O7-H18 -57°", "relative_energy_kcal_per_mol": 0.38}
{"conformer": "3", "shape": "C1-C2-C3-C4 179°; C2-C3-C4-F5 -62°; C3-C4-C6-O7 57°; C4-C6-O7-H18 59°", "relative_energy_kcal_per_mol": 0.44}
{"conformer": "4", "shape": "C1-C2-C3-C4 58°; C2-C3-C4-F5 -178°; C3-C4-C6-O7 179°; C4-C6-O7-H18 -54°", "relative_energy_kcal_per_mol": 1.09}
{"conformer": "5", "shape": "C1-C2-C3-C4 69°; C2-C3-C4-F5 -72°; C3-C4-C6-O7 178°; C4-C6-O7-H18 -55°", "relative_energy_kcal_per_mol": 1.25}

## CCC[C@H](F)OC

{"conformer": "1", "shape": "C1-C2-C3-C4 179°; C2-C3-C4-F5 -175°; C3-C4-O6-C7 -174°", "relative_energy_kcal_per_mol": 0.00}
{"conformer": "2", "shape": "C1-C2-C3-C4 180°; C2-C3-C4-F5 -61°; C3-C4-O6-C7 -174°", "relative_energy_kcal_per_mol": 0.09}
{"conformer": "3", "shape": "C1-C2-C3-C4 63°; C2-C3-C4-F5 -180°; C3-C4-O6-C7 -174°", "relative_energy_kcal_per_mol": 0.47}
{"conformer": "4", "shape": "C1-C2-C3-C4 -72°; C2-C3-C4-F5 -165°; C3-C4-O6-C7 -174°", "relative_energy_kcal_per_mol": 1.32}
{"conformer": "5", "shape": "C1-C2-C3-C4 69°; C2-C3-C4-F5 -71°; C3-C4-O6-C7 -175°", "relative_energy_kcal_per_mol": 1.40}

## CCC[C@H](F)c1ccc(OC)cc1

{"conformer": "1", "shape": "C1-C2-C3-C4 177°; C2-C3-C4-F5 -175°; C3-C4-C6-C7 -108°; C8-C9-O10-C11 1°", "relative_energy_kcal_per_mol": 0.00}
{"conformer": "2", "shape": "C1-C2-C3-C4 180°; C2-C3-C4-F5 -175°; C3-C4-C6-C7 -108°; C8-C9-O10-C11 1°", "relative_energy_kcal_per_mol": 0.00}
{"conformer": "3", "shape": "C1-C2-C3-C4 179°; C2-C3-C4-F5 -175°; C3-C4-C6-C7 73°; C8-C9-O10-C11 0°", "relative_energy_kcal_per_mol": 0.10}
{"conformer": "4", "shape": "C1-C2-C3-C4 -179°; C2-C3-C4-F5 -61°; C3-C4-C6-C7 100°; C8-C9-O10-C11 0°", "relative_energy_kcal_per_mol": 0.21}
{"conformer": "5", "shape": "C1-C2-C3-C4 64°; C2-C3-C4-F5 -178°; C3-C4-C6-C7 67°; C8-C9-O10-C11 180°", "relative_energy_kcal_per_mol": 0.45}